Computed reaction enthalpies from bond strengths (gas phase, 298.15 K, bond dissociation enthalpies in kJ/mol, ±2 kJ/mol)

OC(O)(CCCl)Cc1ccccc1 + C -> CCCl + CC(O)(O)Cc1ccccc1; broken C-C in OC(O)(CCCl)Cc1ccccc1 378, C-H in C 438; formed C-C in CCCl 373, C-H in CC(O)(O)Cc1ccccc1 433; ΔH 816 - 806 = 10 kJ/mol

CC(=O)Sc1nnn[nH]1 + O -> Oc1nnn[nH]1 + CC(=O)S; broken C-S in CC(=O)Sc1nnn[nH]1 408, O-H in O 496; formed C-O in Oc1nnn[nH]1 509, S-H in CC(=O)S 370; ΔH 904 - 879 = 25 kJ/mol

Cc1ccc(CC(=O)CO)cc1 + S -> Cc1ccc(S)cc1 + CC(=O)CO; broken C-C in Cc1ccc(CC(=O)CO)cc1 407, S-H in S 380; formed C-S in Cc1ccc(S)cc1 367, C-H in CC(=O)CO 403; ΔH 787 - 770 = 17 kJ/mol

CC(=O)CC(=O)CCC=O + O -> O=CCCO + CC(=O)CC=O; broken C-C in CC(=O)CC(=O)CCC=O 364, O-H in O 496; formed C-O in O=CCCO 400, C-H in CC(=O)CC=O 372; ΔH 860 - 772 = 88 kJ/mol